Conformers (computed, gas phase, atoms numbered as in the SMILES, hydrogens last, ±0.004 eV):

CC(=O)N[C@H]1CCC[C@H](C=O)C1

{"conformer": "1", "shape": "C1-C2-N4-C5 178°; C2-N4-C5-C6 161°; C8-C9-C10-O11 10°; N4 on C5 equatorial; C10 on C9 axial", "relative_energy_ev": 0.000}
{"conformer": "2", "shape": "C1-C2-N4-C5 -179°; C2-N4-C5-C6 75°; C8-C9-C10-O11 -134°; N4 on C5 equatorial; C10 on C9 axial", "relative_energy_ev": 0.034}
{"conformer": "3", "shape": "C1-C2-N4-C5 175°; C2-N4-C5-C6 78°; C8-C9-C10-O11 -123°; N4 on C5 axial; C10 on C9 equatorial", "relative_energy_ev": 0.050}
{"conformer": "4", "shape": "C1-C2-N4-C5 -175°; C2-N4-C5-C6 156°; C8-C9-C10-O11 -120°; N4 on C5 axial; C10 on C9 equatorial", "relative_energy_ev": 0.058}
{"conformer": "5", "shape": "C1-C2-N4-C5 -14°; C2-N4-C5-C6 151°; C8-C9-C10-O11 -130°; N4 on C5 equatorial; C10 on C9 axial", "relative_energy_ev": 0.085}

CC(=O)N[C@H]1CCC[C@@H](C=O)C1

{"conformer": "1", "shape": "C1-C2-N4-C5 177°; C2-N4-C5-C6 77°; C8-C9-C10-O11 125°; N4 on C5 axial; C10 on C9 axial; hydrogen bond N4-H···O11 1.98 Å", "relative_energy_ev": 0.000}
{"conformer": "2", "shape": "C1-C2-N4-C5 176°; C2-N4-C5-C6 77°; C8-C9-C10-O11 123°; N4 on C5 axial; C10 on C9 axial; hydrogen bond N4-H···O11 1.98 Å", "relative_energy_ev": 0.001}
{"conformer": "3", "shape": "C1-C2-N4-C5 177°; C2-N4-C5-C6 161°; C8-C9-C10-O11 3°; N4 on C5 equatorial; C10 on C9 equatorial", "relative_energy_ev": 0.035}
{"conformer": "4", "shape": "C1-C2-N4-C5 -178°; C2-N4-C5-C6 80°; C8-C9-C10-O11 122°; N4 on C5 equatorial; C10 on C9 equatorial", "relative_energy_ev": 0.039}
{"conformer": "5", "shape": "C1-C2-N4-C5 -176°; C2-N4-C5-C6 78°; C8-C9-C10-O11 -120°; N4 on C5 equatorial; C10 on C9 equatorial", "relative_energy_ev": 0.088}

CC(=O)N[C@H]1CCC[C@H](C=[N+]=[N-])C1

{"conformer": "1", "shape": "C1-C2-N4-C5 179°; C2-N4-C5-C6 158°; C8-C9-C10-N11 27°; N4 on C5 equatorial; C10 on C9 axial", "relative_energy_ev": 0.000}
{"conformer": "2", "shape": "C1-C2-N4-C5 -179°; C2-N4-C5-C6 162°; C8-C9-C10-N11 -17°; N4 on C5 axial; C10 on C9 equatorial", "relative_energy_ev": 0.045}
{"conformer": "3", "shape": "C1-C2-N4-C5 180°; C2-N4-C5-C6 160°; C8-C9-C10-N11 113°; N4 on C5 axial; C10 on C9 equatorial", "relative_energy_ev": 0.049}
{"conformer": "4", "shape": "C1-C2-N4-C5 179°; C2-N4-C5-C6 77°; C8-C9-C10-N11 119°; N4 on C5 axial; C10 on C9 equatorial", "relative_energy_ev": 0.057}
{"conformer": "5", "shape": "C1-C2-N4-C5 -179°; C2-N4-C5-C6 83°; C8-C9-C10-N11 116°; N4 on C5 equatorial; C10 on C9 axial", "relative_energy_ev": 0.060}

CC(=O)N[C@H]1CCC[C@@H](C=[N+]=[N-])C1

{"conformer": "1", "shape": "C1-C2-N4-C5 178°; C2-N4-C5-C6 159°; C8-C9-C10-N11 20°; N4 on C5 equatorial; C10 on C9 equatorial", "relative_energy_ev": 0.000}
{"conformer": "2", "shape": "C1-C2-N4-C5 -177°; C2-N4-C5-C6 80°; C8-C9-C10-N11 103°; N4 on C5 equatorial; C10 on C9 equatorial", "relative_energy_ev": 0.006}
{"conformer": "3", "shape": "C1-C2-N4-C5 177°; C2-N4-C5-C6 155°; C8-C9-C10-N11 95°; N4 on C5 equatorial; C10 on C9 equatorial", "relative_energy_ev": 0.006}
{"conformer": "4", "shape": "C1-C2-N4-C5 -179°; C2-N4-C5-C6 84°; C8-C9-C10-N11 25°; N4 on C5 equatorial; C10 on C9 equatorial", "relative_energy_ev": 0.009}
{"conformer": "5", "shape": "C1-C2-N4-C5 -177°; C2-N4-C5-C6 81°; C8-C9-C10-N11 -117°; N4 on C5 equatorial; C10 on C9 equatorial", "relative_energy_ev": 0.015}

CC(=O)N[C@H]1CCC[C@H](CO)C1

{"conformer": "1", "shape": "C1-C2-N4-C5 -179°; C2-N4-C5-C6 160°; C8-C9-C10-O11 60°; C9-C10-O11-H27 69°; N4 on C5 axial; C10 on C9 equatorial", "relative_energy_ev": 0.000}
{"conformer": "2", "shape": "C1-C2-N4-C5 180°; C2-N4-C5-C6 159°; C8-C9-C10-O11 62°; C9-C10-O11-H27 -70°; N4 on C5 axial; C10 on C9 equatorial", "relative_energy_ev": 0.007}
{"conformer": "3", "shape": "C1-C2-N4-C5 -179°; C2-N4-C5-C6 76°; C8-C9-C10-O11 -63°; C9-C10-O11-H27 71°; N4 on C5 axial; C10 on C9 equatorial", "relative_energy_ev": 0.021}
{"conformer": "4", "shape": "C1-C2-N4-C5 -177°; C2-N4-C5-C6 78°; C8-C9-C10-O11 176°; C9-C10-O11-H27 -66°; N4 on C5 equatorial; C10 on C9 axial", "relative_energy_ev": 0.037}
{"conformer": "5", "shape": "C1-C2-N4-C5 180°; C2-N4-C5-C6 158°; C8-C9-C10-O11 -62°; C9-C10-O11-H27 -165°; N4 on C5 equatorial; C10 on C9 axial", "relative_energy_ev": 0.073}

CC(=O)N[C@H]1CCC[C@@H](CO)C1

{"conformer": "1", "shape": "C1-C2-N4-C5 176°; C2-N4-C5-C6 159°; C8-C9-C10-O11 -60°; C9-C10-O11-H27 -69°; N4 on C5 equatorial; C10 on C9 equatorial", "relative_energy_ev": 0.000}
{"conformer": "2", "shape": "C1-C2-N4-C5 -179°; C2-N4-C5-C6 79°; C8-C9-C10-O11 -176°; C9-C10-O11-H27 179°; N4 on C5 equatorial; C10 on C9 equatorial", "relative_energy_ev": 0.001}
{"conformer": "3", "shape": "C1-C2-N4-C5 177°; C2-N4-C5-C6 151°; C8-C9-C10-O11 -179°; C9-C10-O11-H27 62°; N4 on C5 equatorial; C10 on C9 equatorial", "relative_energy_ev": 0.014}
{"conformer": "4", "shape": "C1-C2-N4-C5 175°; C2-N4-C5-C6 157°; C8-C9-C10-O11 -62°; C9-C10-O11-H27 68°; N4 on C5 equatorial; C10 on C9 equatorial", "relative_energy_ev": 0.015}
{"conformer": "5", "shape": "C1-C2-N4-C5 -179°; C2-N4-C5-C6 -65°; C8-C9-C10-O11 -176°; C9-C10-O11-H27 -70°; N4 on C5 equatorial; C10 on C9 equatorial", "relative_energy_ev": 0.072}